**Calculated proton affinities (isolated molecules, 298.15 K, ±0.6 kcal/mol)**

Cc1nc(Cl)co1

{"ion_formed": "Cc1[nH+]c(Cl)co1", "atom": "N", "proton_affinity_kcal_per_mol": 210.2}

CC(=O)c1cccnc1C1CCC1

{"ion_formed": "CC(=O)c1ccc[nH+]c1C1CCC1", "atom": "N", "proton_affinity_kcal_per_mol": 228.0}
{"ion_formed": "CC(=[OH+])c1cccnc1C1CCC1", "atom": "O", "proton_affinity_kcal_per_mol": 203.5}

C#CCCN=C(C)OC

{"ion_formed": "C#CCC[NH+]=C(C)OC", "atom": "N", "proton_affinity_kcal_per_mol": 231.6}
{"ion_formed": "C#CCCN=C(C)[OH+]C", "atom": "O", "proton_affinity_kcal_per_mol": 189.7}

C#CCC=Cc1cccc(C(=O)O)c1

{"ion_formed": "C#CCC=Cc1cccc(C(O)=[OH+])c1", "atom": "O", "proton_affinity_kcal_per_mol": 202.1}

CC(=O)Nc1cc(S(C)(=O)=O)n[nH]1

{"ion_formed": "CC(=O)Nc1cc(S(C)(=O)=O)[nH+][nH]1", "atom": "N", "proton_affinity_kcal_per_mol": 215.3}
{"ion_formed": "CC(=O)Nc1cc(S(C)(=O)=[OH+])n[nH]1", "atom": "O", "proton_affinity_kcal_per_mol": 203.4}
{"ion_formed": "CC(=[OH+])Nc1cc(S(C)(=O)=O)n[nH]1", "atom": "O", "proton_affinity_kcal_per_mol": 194.4}